Calculated tautomers (isolated molecules, 298.15 K, ±1.7 to 4 kJ/mol):

tautomer A: tautomer B, ΔH (A to B) (kJ/mol), ΔG (A to B) (kJ/mol), B at equilibrium (%)
NNC1CSCC1N=c1[nH]c(C(O)=CC(=O)O)no1: NNC1CSCC1Nc1nc(C(=O)CC(=O)O)no1, -54, -49, >99
NNC1CSCC1N=c1nc(C(O)=CC(=O)O)[nH]o1: NNC1CSCC1Nc1nc(C(=O)CC(=O)O)no1, -120, -116, >99
NNC1CSCC1N=c1nc(C(=O)CC(=O)O)[nH]o1: NNC1CSCC1Nc1nc(C(=O)CC(=O)O)no1, -114, -106, >99
NNC1CSCC1Nc1nc(C(O)=CC(=O)O)no1: NNC1CSCC1Nc1nc(C(=O)CC(=O)O)no1, -7, -5, 87
NNC1NCCC(=C(O)O)CS1: NNC1NCCC(C(=O)O)CS1, -104, -103, >99
NNC1SCOC1=CO: NNC1SCOC1C=O, -25, -24, >99
NNC1c2[nH]nnc2CCC(OC(F)(F)F)C1NO: NNC1c2nn[nH]c2CCC(OC(F)(F)F)C1NO, 0, 5, 14
NNC1c2n[nH]nc2CCC(OC(F)(F)F)C1NO: NNC1c2nn[nH]c2CCC(OC(F)(F)F)C1NO, 3, 5, 14
NNC=CN1CSC(CCO)(N=C(O)n2cnnn2)C1: NNC=CN1CSC(CCO)(NC(=O)n2cnnn2)C1, -85, -79, >99
NNC=C(O)N(B(O)O)c1nc(C=O)c(C(=O)O)o1: NNCC(=O)N(B(O)O)c1nc(C=O)c(C(=O)O)o1, -84, -80, >99